**Bond dissociation enthalpy by substituent (computed, gas phase, 298.15 K, machine-learned potential, ±2 kJ/mol)**

substituent  molecule               product                         bond dissociation enthalpy (kJ/mol)
H            COC(=O)OCC=O           COC([O])=O + [CH2]C=O           334.9
tert-butyl   CC(C)(C)COC(=O)OCC=O   CC(C)(C)COC([O])=O + [CH2]C=O   335.0
propynyl     CC#CCOC(=O)OCC=O       CC#CCOC([O])=O + [CH2]C=O       335.6
oxiranyl     O=CCOC(=O)OCC1CO1      [CH2]C=O + [O]C(=O)OCC1CO1      336.0
benzyl       O=CCOC(=O)OCCc1ccccc1  [CH2]C=O + [O]C(=O)OCCc1ccccc1  338.6
acetamido    CC(=O)NCOC(=O)OCC=O    CC(=O)NCOC([O])=O + [CH2]C=O    338.9
chloro       O=CCOC(=O)OCCl         [CH2]C=O + [O]C(=O)OCCl         341.1

substituent      molecule                        product                                 bond dissociation enthalpy (kJ/mol)
dimethylamino    CN(C)c1cccc(C(=O)NCC#N)c1       CN(C)c1[c]ccc(C(=O)NCC#N)c1 + [H]       466.8
acetyl           CC(=O)c1cccc(C(=O)NCC#N)c1      CC(=O)c1[c]ccc(C(=O)NCC#N)c1 + [H]      469.5
bromo            N#CCNC(=O)c1cccc(Br)c1          N#CCNC(=O)c1cc[c]c(Br)c1 + [H]          478.4
trifluoromethyl  N#CCNC(=O)c1cccc(C(F)(F)F)c1    N#CCNC(=O)c1cc[c]c(C(F)(F)F)c1 + [H]    479.2
methylsulfonyl   CS(=O)(=O)c1cccc(C(=O)NCC#N)c1  CS(=O)(=O)c1[c]ccc(C(=O)NCC#N)c1 + [H]  479.7
chloro           N#CCNC(=O)c1cccc(Cl)c1          N#CCNC(=O)c1cc[c]c(Cl)c1 + [H]          480.3
cyano            N#CCNC(=O)c1cccc(C#N)c1         N#CCNC(=O)c1cc[c]c(C#N)c1 + [H]         480.7
fluoro           N#CCNC(=O)c1cccc(F)c1           N#CCNC(=O)c1cc[c]c(F)c1 + [H]           484.2

substituent  molecule                  product                           bond dissociation enthalpy (kJ/mol)
hydroxy      CC(=O)Oc1cncc(O)c1        CC(=O)Oc1cn[c]c(O)c1 + [H]        447.2
methoxy      COc1cncc(OC(C)=O)c1       COc1[c]ncc(OC(C)=O)c1 + [H]       447.3
amino        CC(=O)Oc1cncc(N)c1        CC(=O)Oc1cn[c]c(N)c1 + [H]        448.2
isopropyl    CC(=O)Oc1cncc(C(C)C)c1    CC(=O)Oc1cn[c]c(C(C)C)c1 + [H]    449.1
aminomethyl  CC(=O)Oc1cncc(CN)c1       CC(=O)Oc1cn[c]c(CN)c1 + [H]       449.8
vinyl        C=Cc1cncc(OC(C)=O)c1      C=Cc1[c]ncc(OC(C)=O)c1 + [H]      450.5
methyl       CC(=O)Oc1cncc(C)c1        CC(=O)Oc1cn[c]c(C)c1 + [H]        450.8
acetoxy      CC(=O)Oc1cncc(OC(C)=O)c1  CC(=O)Oc1[c]ncc(OC(C)=O)c1 + [H]  455.3